Electron affinities of radicals (calculated, gas phase, 298.15 K, from a machine-learned potential, ±1.9 kJ/mol)

radical,anion,electron affinity (kJ/mol)
Fc1cnoc1[S],Fc1cnoc1[S-],282.7
CCCC([NH])(O)OC,CCCC([NH-])(O)OC,175.0
CCCC(N)([O])OC,CCCC(N)([O-])OC,250.9
O=Cc1cscc1[S],O=Cc1cscc1[S-],261.6